Calculated deprotonation enthalpies of CSN1CCC(N)CC1 (gas phase, 298.15 K, from a machine-learned potential, ±2 kJ/mol)

| ion formed | atom | deprotonation enthalpy (kJ/mol) |
| --- | --- | --- |
| CSN1CCC([NH-])CC1 | N | 1619.6 |